**Reaction enthalpies from bond strengths, computed (isolated molecules, 298.15 K, bond dissociation enthalpies in kJ/mol, ±2 kJ/mol)**

CC(=O)OC1COC(=O)C1 + [H][H] → CC(=O)O + O=C1CCCO1
Broken: O-C in CC(=O)OC1COC(=O)C1 370.1, H-H in [H][H] 435.4
Formed: O-H in CC(=O)O 457.3, C-H in O=C1CCCO1 413.0
ΔH = 805.5 - 870.3 = -64.8 kJ/mol